# Electron affinities of radicals, computed (gas phase, 298.15 K, machine-learned potential, ±0.02 eV)

radical: anion | electron affinity (eV)
- O=C[CH]NC(=O)c1cccc(C=O)c1: O=C[CH-]NC(=O)c1cccc(C=O)c1 | 2.247
- O=CC[N]C(=O)c1cccc(C=O)c1: O=CC[N-]C(=O)c1cccc(C=O)c1 | 3.647
- [C]#Cc1cnc(C(C)=O)nc1: [C-]#Cc1cnc(C(C)=O)nc1 | 3.930
- C#Cc1cnc(C([CH2])=O)nc1: C#Cc1cnc(C([CH2-])=O)nc1 | 2.160
- [NH]C(=O)C1CCN(N)C(=O)C1: [NH-]C(=O)C1CCN(N)C(=O)C1 | 3.248
- NC(=O)[C]1CCN(N)C(=O)C1: NC(=O)[C-]1CCN(N)C(=O)C1 | 1.758
- [NH]N1CCC(C(N)=O)CC1=O: [NH-]N1CCC(C(N)=O)CC1=O | 1.045
- NC(=O)C1[CH]C(=O)N(N)CC1: NC(=O)C1[CH-]C(=O)N(N)CC1 | 2.109
- C=COC([S])C=Cc1ccco1: C=COC([S-])C=Cc1ccco1 | 2.648
- [NH]C(=O)C(O)(Cc1c[nH]nc1Br)SC1(S)OCCS1: [NH-]C(=O)C(O)(Cc1c[nH]nc1Br)SC1(S)OCCS1 | 3.736
- NC(=O)C(O)(CC1=C[N]N=C1Br)SC1(S)OCCS1: NC(=O)C(O)(Cc1c[n-]nc1Br)SC1(S)OCCS1 | 3.719
- NC(=O)C(O)(Cc1c[nH]nc1Br)SC1([S])OCCS1: NC(=O)C(O)(Cc1c[nH]nc1Br)SC1([S-])OCCS1 | 3.390